**Computed effects of one substituent (gas phase, 298.15 K, machine-learned potential, ±0.5 kcal/mol)**

Bond dissociation enthalpy

substituent: molecule | product | bond dissociation enthalpy (kcal/mol)
tert-butyl: C=Cc1ccc(C(C)(C)C)nn1 | C=Cc1[c]cc(C(C)(C)C)nn1 + [H] | 109.7
ethyl: C=Cc1ccc(CC)nn1 | C=Cc1[c]cc(CC)nn1 + [H] | 110.0
isopropyl: C=Cc1ccc(C(C)C)nn1 | C=Cc1[c]cc(C(C)C)nn1 + [H] | 110.0
cyclopropyl: C=Cc1ccc(C2CC2)nn1 | C=Cc1[c]cc(C2CC2)nn1 + [H] | 110.1
H: C=Cc1cccnn1 | C=Cc1[c]ccnn1 + [H] | 110.1
vinyl: C=Cc1ccc(C=C)nn1 | C=Cc1[c]cc(C=C)nn1 + [H] | 110.2
amino: C=Cc1ccc(N)nn1 | C=Cc1[c]cc(N)nn1 + [H] | 110.4
methylthio: C=Cc1ccc(SC)nn1 | C=Cc1[c]cc(SC)nn1 + [H] | 110.5
methoxycarbonyl: C=Cc1ccc(C(=O)OC)nn1 | C=Cc1[c]cc(C(=O)OC)nn1 + [H] | 110.6
fluoro: C=Cc1ccc(F)nn1 | C=Cc1[c]cc(F)nn1 + [H] | 111.0
trifluoromethyl: C=Cc1ccc(C(F)(F)F)nn1 | C=Cc1[c]cc(C(F)(F)F)nn1 + [H] | 111.1
nitro: C=Cc1ccc([N+](=O)[O-])nn1 | C=Cc1[c]cc([N+](=O)[O-])nn1 + [H] | 111.5

tert-butyl: CC(=O)OCC(O)CC(C)(C)C | CC(=O)OC[C](O)CC(C)(C)C + [H] | 88.9
nitro: CC(=O)OCC(O)C[N+](=O)[O-] | CC(=O)OC[C](O)C[N+](=O)[O-] + [H] | 89.6
chloro: CC(=O)OCC(O)CCl | CC(=O)OC[C](O)CCl + [H] | 90.1
ethyl: CCCC(O)COC(C)=O | CCC[C](O)COC(C)=O + [H] | 91.0
H: CC(=O)OCC(C)O | C[C](O)COC(C)=O + [H] | 91.1
formyl: CC(=O)OCC(O)CC=O | CC(=O)OC[C](O)CC=O + [H] | 91.3
acetoxy: CC(=O)OCC(O)COC(C)=O | CC(=O)OC[C](O)COC(C)=O + [H] | 91.4
acetamido: CC(=O)NCC(O)COC(C)=O | CC(=O)NC[C](O)COC(C)=O + [H] | 91.4
dimethoxyphosphoryl: COP(=O)(CC(O)COC(C)=O)OC | COP(=O)(C[C](O)COC(C)=O)OC + [H] | 91.9
acetyl: CC(=O)CC(O)COC(C)=O | CC(=O)C[C](O)COC(C)=O + [H] | 92.1
aminomethyl: CC(=O)OCC(O)CCN | CC(=O)OC[C](O)CCN + [H] | 92.3
hydroxy: CC(=O)OCC(O)CO | CC(=O)OC[C](O)CO + [H] | 94.2

Proton affinity

substituent: molecule | product | proton affinity (kcal/mol)
mercapto: O=[N+]([O-])COCS | O=[N+]([O-])C[OH+]CS | 175.9
ethynyl: C#CCOC[N+](=O)[O-] | C#CC[OH+]C[N+](=O)[O-] | 177.6
H: COC[N+](=O)[O-] | C[OH+]C[N+](=O)[O-] | 178.4
methyl: CCOC[N+](=O)[O-] | CC[OH+]C[N+](=O)[O-] | 180.3
ethyl: CCCOC[N+](=O)[O-] | CCC[OH+]C[N+](=O)[O-] | 181.4
vinyl: C=CCOC[N+](=O)[O-] | C=CC[OH+]C[N+](=O)[O-] | 181.9
isopropyl: CC(C)COC[N+](=O)[O-] | CC(C)C[OH+]C[N+](=O)[O-] | 182.7
tert-butyl: CC(C)(C)COC[N+](=O)[O-] | CC(C)(C)C[OH+]C[N+](=O)[O-] | 183.8
hydroxymethyl: O=[N+]([O-])COCCO | O=[N+]([O-])C[OH+]CCO | 183.9
cyclopropyl: O=[N+]([O-])COCC1CC1 | O=[N+]([O-])C[OH+]CC1CC1 | 185.0
phenyl: O=[N+]([O-])COCc1ccccc1 | O=[N+]([O-])C[OH+]Cc1ccccc1 | 186.3
benzyl: O=[N+]([O-])COCCc1ccccc1 | O=[N+]([O-])C[OH+]CCc1ccccc1 | 187.2